Isomers (calculated, gas phase, 298.15 K)

**C12H17NO (±3 kJ/mol)**

| isomer | ΔH relative to the lowest isomer listed (kJ/mol) |
| --- | --- |
| C=CC[C@H](CN)COc1ccccc1 | 0 |
| NC[C@H](COc1ccccc1)C1CC1 | 24 |

**C6H13N3O (±1.9 kJ/mol)**

| isomer | ΔH relative to the lowest isomer listed (kJ/mol) |
| --- | --- |
| CC(=O)NC/C=N/CCN | 0 |
| CC(=O)NC/N=C/CCN | 3 |
| CN(C)/C=N/C(=O)CCN | 11 |
| CC(=O)N/C=N/CN(C)C | 19 |
| CC(=O)NCN(C)/C=C\N | 24 |
| CN(C)[C@](N)(O)CCC#N | 25 |
| CN(C)C/N=C/CC(N)=O | 28 |
| CC(=O)N/C=C\N(C)CN | 29 |
| CN(C)C/C=N/CC(N)=O | 36 |
| CN(C)C[C@](N)(O)CC#N | 38 |
| CN(C)C[C@](O)(C#N)CN | 70 |
| CN(C)CC(=O)/N=C/CN | 94 |

**C6H13N3O2 (±0.9 kJ/mol)**

| isomer | ΔH relative to the lowest isomer listed (kJ/mol) |
| --- | --- |
| CN[C@H]1CCC[C@H]([N+](=O)[O-])N1 | 0 |
| CN[C@H]1CCC[C@@H]([N+](=O)[O-])N1 | 6 |